Enthalpies of isomers of C2H7NSi (calculated, isolated molecules, 298.15 K, ±0.14 kcal/mol):

isomer,relative enthalpy (kcal/mol)
N/C=C/[SiH3],0.0
N/C=C\[SiH3],0.9